Relaxed molecules, calculated positions (Å). Atoms in no particular order

12
C2H5FN2O2
C 0.755 -0.764 0.816
N -0.198 -0.576 -1.355
H 0.448 -0.668 1.853
F 1.927 -0.038 0.660
O 0.392 -1.600 -1.639
H -0.043 1.855 -0.190
O -0.771 0.168 -2.126
N -0.287 -0.241 0.004
H 0.955 -1.792 0.543
H -0.740 1.255 1.330
H -1.719 1.273 -0.148
C -0.722 1.129 0.251

Bonds of each atom but hydrogen, with their lengths:
C1: H3 1.086, F4 1.387, N8 1.421, H9 1.082
N2: O5 1.215, O7 1.215, N8 1.403
F4: C1 1.387
O5: N2 1.215
O7: N2 1.215
N8: C1 1.421, N2 1.403, C12 1.458
C12: H6 1.087, N8 1.458, H10 1.086, H11 1.083

Double bond: N2=O7

SMILES: CN(CF)[N+](=O)[O-]

Atoms in the order of the SMILES: C12, N8, C1, F4, N2, O7, O5


32
C15H16S
C -3.387 1.945 2.896
H -3.759 -0.424 1.488
H 4.014 -2.818 -0.969
S -1.958 3.521 1.489
C -0.768 0.784 0.459
H 2.885 -2.793 -3.286
H -2.914 5.270 2.890
H -4.298 3.471 4.214
C 3.125 -1.106 -1.953
H 4.247 -1.300 -0.103
H 3.342 -0.038 -2.047
C -2.783 -0.397 1.024
H 2.363 -1.257 -3.983
C 3.113 -1.728 -3.349
H 1.428 -2.271 -1.175
C -3.631 3.251 3.396
H -2.925 -2.392 0.261
H -0.743 -2.329 -0.871
H 1.428 0.779 -0.996
H 5.189 -1.643 -1.560
H -3.833 1.051 3.304
H -0.150 1.672 0.525
C 1.782 -1.251 -1.305
C -2.920 4.206 2.726
H 4.087 -1.622 -3.827
C 1.033 -0.227 -0.883
C -1.080 -1.469 -0.310
C -2.494 1.924 1.855
C -2.007 0.763 1.103
C -0.286 -0.319 -0.245
C -2.313 -1.503 0.325
C 4.211 -1.751 -1.093

Bonds of each atom but hydrogen, with their lengths:
C1: C16 1.420, H21 1.079, C28 1.372
S4: C24 1.710, C28 1.724
C5: H22 1.084, C29 1.397, C30 1.394
C9: H11 1.094, C14 1.528, C23 1.498, C32 1.528
C12: H2 1.081, C29 1.398, C31 1.390
C14: H6 1.091, C9 1.528, H13 1.089, H25 1.090
C16: C1 1.420, H8 1.078, C24 1.366
C23: C9 1.498, H15 1.087, C26 1.337
C24: S4 1.710, H7 1.077, C16 1.366
C26: H19 1.087, C23 1.337, C30 1.468
C27: H18 1.081, C30 1.399, C31 1.387
C28: C1 1.372, S4 1.724, C29 1.466
C29: C5 1.397, C12 1.398, C28 1.466
C30: C5 1.394, C26 1.468, C27 1.399
C31: C12 1.390, H17 1.081, C27 1.387
C32: H3 1.092, C9 1.528, H10 1.088, H20 1.089

Double bond: C23=C26
Aromatic bonds: C1:C16, C1:C28, S4:C24, S4:C28, C5:C29, C5:C30, C12:C29, C12:C31, C16:C24, C27:C30, C27:C31

C23=C26 E: C9 and C30 on opposite sides

SMILES: CC(C)/C=C/c1cccc(-c2cccs2)c1

Atoms in the order of the SMILES: C32, C9, C14, C23, C26, C30, C27, C31, C12, C29, C28, C1, C16, C24, S4, C5


17
C6H9NS
C 0.547 0.947 0.621
H 0.085 -0.941 -1.366
S -1.035 -3.133 -3.006
C -0.740 -1.414 -0.847
H -2.208 -2.928 -0.945
H -0.004 -2.337 -3.310
H -0.915 0.371 2.087
C -1.109 -0.920 0.461
C 1.036 1.970 1.344
H 0.977 0.742 -0.353
C -1.379 -2.437 -1.440
H 2.097 3.701 1.361
C -0.531 0.118 1.105
N 2.115 2.766 0.993
H 2.367 2.744 0.020
H 0.618 2.189 2.320
H -1.921 -1.437 0.958

Bonds of each atom but hydrogen, with their lengths:
C1: C9 1.345, H10 1.084, C13 1.443
S3: H6 1.338, C11 1.748
C4: H2 1.083, C8 1.446, C11 1.344
C8: C4 1.446, C13 1.351, H17 1.083
C9: C1 1.345, N14 1.386, H16 1.084
C11: S3 1.748, C4 1.344, H5 1.083
C13: C1 1.443, H7 1.084, C8 1.351
N14: C9 1.386, H12 1.005, H15 1.005

Double bonds: C1=C9, C4=C11, C8=C13

C9=C1 E: N14 and C13 on opposite sides
C13=C8 Z: C1 and C4 on the same side
C4=C11 E: C8 and S3 on opposite sides

SMILES: N/C=C/C=C\C=C\S

Atoms in the order of the SMILES: N14, C9, C1, C13, C8, C4, C11, S3


19
C7H9FO2
H -3.947 0.018 2.213
C -0.787 0.117 -0.086
H 1.390 0.807 -1.425
H -1.065 0.664 -0.973
C 4.015 0.326 -1.090
C 0.464 -0.183 0.269
H 3.099 -0.648 0.657
O -1.834 -0.286 0.710
H 3.680 0.905 -1.950
H -3.989 -1.546 1.413
C 1.599 0.227 -0.531
H -5.102 -0.257 0.885
C 2.869 -0.077 -0.235
C -4.108 -0.476 1.257
O -3.318 0.571 -0.763
H 0.642 -0.747 1.176
F 4.902 1.117 -0.362
C -3.093 0.006 0.270
H 4.581 -0.538 -1.437

Bonds of each atom but hydrogen, with their lengths:
C2: H4 1.079, C6 1.335, O8 1.376
C5: H9 1.090, C13 1.486, F17 1.394, H19 1.090
C6: C2 1.335, C11 1.448, H16 1.083
O8: C2 1.376, C18 1.365
C11: H3 1.086, C6 1.448, C13 1.339
C13: C5 1.486, H7 1.084, C11 1.339
C14: H1 1.088, H10 1.088, H12 1.084, C18 1.496
O15: C18 1.199
F17: C5 1.394
C18: O8 1.365, C14 1.496, O15 1.199

Double bonds: C2=C6, C11=C13, O15=C18

C2=C6 E: O8 and C11 on opposite sides
C11=C13 E: C6 and C5 on opposite sides

SMILES: CC(=O)O/C=C/C=C/CF

Atoms in the order of the SMILES: C14, C18, O15, O8, C2, C6, C11, C13, C5, F17


18
C3H7BF3NO3
O -1.767 0.889 -1.385
H -2.163 1.150 -0.547
H 0.612 -0.644 1.947
O 0.366 0.322 -2.237
H -0.218 1.605 2.006
H -0.282 2.541 0.686
O 1.573 0.940 0.222
F -0.439 -2.172 -0.732
B -0.459 0.595 -1.197
H -0.083 0.320 -3.084
F 0.303 -3.016 1.107
H -1.044 -0.819 1.336
C 0.383 -1.947 0.306
F 1.627 -1.913 -0.181
H 1.931 0.602 -0.604
C 0.183 0.617 0.272
N -0.526 1.625 1.041
C -0.002 -0.696 1.047

Bonds of each atom but hydrogen, with their lengths:
O1: H2 0.963, B9 1.354
O4: B9 1.355, H10 0.959
O7: H15 0.962, C16 1.428
F8: C13 1.343
B9: O1 1.354, O4 1.355, C16 1.603
F11: C13 1.338
C13: F8 1.343, F11 1.338, F14 1.336, C18 1.504
F14: C13 1.336
C16: O7 1.428, B9 1.603, N17 1.453, C18 1.536
N17: H5 1.013, H6 1.012, C16 1.453
C18: H3 1.091, H12 1.088, C13 1.504, C16 1.536

SMILES: N[C@@](O)(CC(F)(F)F)B(O)O

Atoms in the order of the SMILES: N17, C16, O7, C18, C13, F14, F8, F11, B9, O4, O1


21
C5H11BO3S
H -0.132 -2.095 -1.029
H -1.141 1.457 -1.267
H -0.345 0.094 2.139
H -2.695 0.595 0.407
C 2.498 -0.073 1.524
C -0.844 0.478 -0.885
O -1.259 -0.247 -3.323
C -0.627 0.711 1.288
B -0.828 -0.592 -2.071
H -1.509 0.672 -3.389
C -1.713 0.131 0.363
H 2.979 0.877 1.298
H -0.844 1.721 1.631
S 1.556 -0.608 0.100
H -1.813 -0.943 0.498
H 1.838 0.011 2.384
O 0.818 -1.836 0.535
O -0.470 -1.883 -1.913
H 0.928 1.638 -0.083
H 3.249 -0.837 1.704
C 0.353 0.727 0.092

Bonds of each atom but hydrogen, with their lengths:
C5: H12 1.089, S14 1.789, H16 1.087, H20 1.086
C6: H2 1.092, B9 1.597, C11 1.560, C21 1.565
O7: B9 1.368, H10 0.955
C8: H3 1.088, C11 1.540, H13 1.089, C21 1.546
B9: C6 1.597, O7 1.368, O18 1.349
C11: H4 1.087, C6 1.560, C8 1.540, H15 1.087
S14: C5 1.789, O17 1.497, C21 1.797
O17: S14 1.497
O18: H1 0.970, B9 1.349
C21: C6 1.565, C8 1.546, S14 1.797, H19 1.091

Double bond: S14=O17

SMILES: C[S@@](=O)[C@@H]1CC[C@@H]1B(O)O

Atoms in the order of the SMILES: C5, S14, O17, C21, C8, C11, C6, B9, O18, O7


26
C12H11NO2
H -2.865 0.926 0.912
H -2.090 -0.342 -3.650
O -0.569 -1.617 -2.016
H 0.451 1.589 1.390
H 3.868 -1.717 0.032
H -1.059 -0.833 2.668
C -1.430 -0.369 1.762
H -2.977 0.648 2.739
C -1.111 -0.572 -1.780
C 1.773 -1.313 0.248
H -0.756 -1.798 0.327
H -0.888 0.890 -3.295
C -2.748 1.213 -2.401
C -1.704 0.306 -2.868
C 3.514 0.262 0.782
C -0.657 -0.732 0.532
O -1.249 -0.015 -0.580
C 2.551 1.195 1.160
H 4.563 0.513 0.845
H 1.462 -2.279 -0.125
C 3.124 -0.992 0.328
C 1.203 0.872 1.088
H 2.854 2.171 1.513
C -2.481 0.447 1.801
N -3.582 1.927 -2.042
C 0.807 -0.386 0.631

Bonds of each atom but hydrogen, with their lengths:
O3: C9 1.201
C7: H6 1.083, C16 1.497, C24 1.331
C9: O3 1.201, C14 1.519, O17 1.330
C10: H20 1.081, C21 1.391, C26 1.393
C13: C14 1.460, N25 1.155
C14: H2 1.086, C9 1.519, H12 1.091, C13 1.460
C15: C18 1.393, H19 1.080, C21 1.390
C16: C7 1.497, H11 1.090, O17 1.450, C26 1.508
O17: C9 1.330, C16 1.450
C18: C15 1.393, C22 1.388, H23 1.081
C21: H5 1.080, C10 1.391, C15 1.390
C22: H4 1.082, C18 1.388, C26 1.396
C24: H1 1.080, C7 1.331, H8 1.080
N25: C13 1.155
C26: C10 1.393, C16 1.508, C22 1.396

Double bonds: O3=C9, C7=C24
Triple bond: C13#N25
Aromatic bonds: C10:C21, C10:C26, C15:C18, C15:C21, C18:C22, C22:C26

C16 [C@@H]: H11, O17, C26 clockwise seen from C7

SMILES: C=C[C@@H](OC(=O)CC#N)c1ccccc1

Atoms in the order of the SMILES: C24, C7, C16, O17, C9, O3, C14, C13, N25, C26, C10, C21, C15, C18, C22


25
C12H10N2O
H -0.663 -2.372 -6.456
C -0.301 -2.275 -4.387
H -1.566 2.149 3.808
H 1.288 -0.498 -1.276
C -0.610 -0.122 -0.109
H -0.471 -3.937 -5.662
H 0.221 2.629 5.348
C 1.128 0.718 1.458
H -2.226 0.982 1.742
C -0.113 -2.909 -5.685
C 0.222 -0.575 -1.170
C -0.217 0.567 1.123
H 1.825 2.366 4.986
N -1.873 -0.395 -0.353
C 1.507 1.371 2.622
C 0.543 1.892 3.485
C -0.463 -1.749 -3.312
C -1.180 1.092 1.990
C -0.646 -1.129 -2.055
N 0.917 2.602 4.622
H 2.557 1.482 2.860
C -0.807 1.743 3.152
O -1.908 -1.032 -1.584
H 1.895 0.317 0.809
H 0.940 -2.918 -5.956

Bonds of each atom but hydrogen, with their lengths:
C2: C10 1.457, C17 1.208
C5: C11 1.422, C12 1.465, N14 1.315
C8: C12 1.394, C15 1.387, H24 1.082
C10: H1 1.089, C2 1.457, H6 1.089, H25 1.087
C11: H4 1.074, C5 1.422, C19 1.358
C12: C5 1.465, C8 1.394, C18 1.398
N14: C5 1.315, O23 1.386
C15: C8 1.387, C16 1.395, H21 1.082
C16: C15 1.395, N20 1.392, C22 1.398
C17: C2 1.208, C19 1.413
C18: H9 1.081, C12 1.398, C22 1.383
C19: C11 1.358, C17 1.413, O23 1.351
N20: H7 1.006, H13 1.006, C16 1.392
C22: H3 1.082, C16 1.398, C18 1.383
O23: N14 1.386, C19 1.351

Triple bond: C2#C17
Aromatic bonds: C5:C11, C5:N14, C8:C12, C8:C15, C11:C19, C12:C18, N14:O23, C15:C16, C16:C22, C18:C22, C19:O23

SMILES: CC#Cc1cc(-c2ccc(N)cc2)no1

Atoms in the order of the SMILES: C10, C2, C17, C19, C11, C5, C12, C18, C22, C16, N20, C15, C8, N14, O23